Calculated positions (Å), molecules relaxed and distorted. Atoms in the order of the SMILES, hydrogens last

## C=CO[C@H](Cl)/C=C\CC

Relaxed:
{"atoms": ["C", "C", "O", "C", "Cl", "C", "C", "C", "C", "H", "H", "H", "H", "H", "H", "H", "H", "H", "H", "H"],
 "positions": [[-2.04, -2.57, -1.19], [-2.75, -1.54, -0.75], [-2.32, -0.46, -0.03], [-0.95, -0.33, 0.17], [-0.38, -1.48, 1.46], [-0.69, 1.07, 0.6], [0.46, 1.72, 0.38], [1.7, 1.17, -0.25], [2.83, 1.06, 0.78], [-0.99, -2.7, -0.98], [-2.54, -3.33, -1.76], [-3.81, -1.45, -0.93], [-0.4, -0.62, -0.72], [-1.51, 1.55, 1.11], [0.53, 2.74, 0.75], [2.01, 1.84, -1.06], [1.52, 0.2, -0.69], [3.75, 0.71, 0.31], [3.03, 2.03, 1.23], [2.56, 0.37, 1.57]]}

1.57 eV higher:
{"atoms": ["C", "C", "O", "C", "Cl", "C", "C", "C", "C", "H", "H", "H", "H", "H", "H", "H", "H", "H", "H", "H"],
 "positions": [[-2.06, -2.54, -1.21], [-2.75, -1.6, -0.76], [-2.32, -0.47, -0.04], [-0.91, -0.36, 0.14], [-0.36, -1.49, 1.45], [-0.81, 1.1, 0.59], [0.45, 1.71, 0.39], [1.7, 1.15, -0.28], [2.79, 1.08, 0.77], [-0.98, -2.72, -0.99], [-2.59, -3.33, -1.78], [-3.81, -1.37, -0.87], [-0.41, -0.58, -0.69], [-1.47, 1.62, 1.11], [0.48, 2.74, 0.75], [1.97, 1.79, -1.03], [1.59, 0.23, -0.68], [3.66, 0.71, 0.35], [3.02, 2.03, 1.24], [2.57, 0.39, 1.55]]}

## CC(=O)O[C@H]1C[C@@H]1c1ccc(C)cc1

Relaxed:
{"atoms": ["C", "C", "O", "O", "C", "C", "C", "C", "C", "C", "C", "C", "C", "C", "H", "H", "H", "H", "H", "H", "H", "H", "H", "H", "H", "H", "H", "H"],
 "positions": [[0.6, -2.74, -4.07], [0.15, -1.79, -3.01], [0.29, -0.59, -3.03], [-0.44, -2.45, -1.99], [-0.86, -1.62, -0.92], [-1.01, -2.31, 0.39], [0.12, -1.32, 0.16], [0.11, 0.03, 0.81], [0.27, 1.17, 0.03], [0.29, 2.43, 0.63], [0.15, 2.57, 2.01], [0.2, 3.93, 2.66], [-0.02, 1.42, 2.78], [-0.04, 0.16, 2.18], [0.97, -2.18, -4.92], [1.38, -3.38, -3.68], [-0.23, -3.38, -4.37], [-1.56, -0.86, -1.21], [-0.75, -3.35, 0.43], [-1.83, -2.0, 1.02], [1.09, -1.77, 0.02], [0.37, 1.08, -1.04], [0.41, 3.31, 0.01], [1.23, 4.19, 2.92], [-0.39, 3.95, 3.57], [-0.17, 4.7, 1.98], [-0.14, 1.51, 3.85], [-0.18, -0.72, 2.79]]}

5.59 eV higher:
{"atoms": ["C", "C", "O", "O", "C", "C", "C", "C", "C", "C", "C", "C", "C", "C", "H", "H", "H", "H", "H", "H", "H", "H", "H", "H", "H", "H", "H", "H"],
 "positions": [[0.62, -2.71, -4.01], [0.14, -1.85, -3.06], [0.27, -0.57, -2.96], [-0.59, -2.48, -2.07], [-0.87, -1.68, -0.86], [-1.08, -2.25, 0.32], [0.11, -1.24, 0.24], [0.14, 0.01, 0.78], [0.39, 1.26, 0.09], [0.18, 2.5, 0.63], [0.22, 2.54, 1.94], [0.34, 4.0, 2.65], [0.03, 1.4, 2.7], [0.03, 0.16, 2.23], [0.86, -2.2, -4.92], [1.35, -3.33, -3.69], [-0.38, -3.33, -4.32], [-1.59, -0.88, -1.29], [-0.93, -3.4, 0.42], [-1.88, -2.02, 0.97], [1.04, -1.82, -0.02], [0.42, 1.06, -1.0], [0.37, 3.1, 0.03], [1.26, 4.28, 3.02], [-0.51, 3.94, 3.51], [-0.16, 4.69, 2.09], [-0.2, 1.44, 3.88], [-0.27, -0.66, 2.81]]}